Computed conformers of C=C[C@@H](N/C=C\NC(C)=O)C(=O)OC (gas phase, atoms numbered as in the SMILES, hydrogens last, ±0.4 kJ/mol):

conformer,shape,relative energy (kJ/mol)
1,C1-C2-C3-N4 -5°; C2-C3-N4-C5 -82°; C3-N4-C5-C6 -178°; C5-C6-N7-C8 173°; C6-N7-C8-C9 173°,0.0
2,C1-C2-C3-N4 -112°; C2-C3-N4-C5 -174°; C3-N4-C5-C6 109°; C5-C6-N7-C8 180°; C6-N7-C8-C9 -176°,2.2
3,C1-C2-C3-N4 120°; C2-C3-N4-C5 -78°; C3-N4-C5-C6 -170°; C5-C6-N7-C8 169°; C6-N7-C8-C9 176°,3.1
4,C1-C2-C3-N4 17°; C2-C3-N4-C5 -102°; C3-N4-C5-C6 -64°; C5-C6-N7-C8 177°; C6-N7-C8-C9 176°; hydrogen bond N7-H···O12 2.04 Å,5.5
5,C1-C2-C3-N4 108°; C2-C3-N4-C5 -87°; C3-N4-C5-C6 -74°; C5-C6-N7-C8 177°; C6-N7-C8-C9 176°,5.8